Geometry of COC(=O)c1cc(O)c([Si](C)(C)C)[nH]1, C9H15NO3Si (calculated, gas phase, Å, at the energy minimum)

Rotational constants (GHz): 1.217, 0.309, 0.267

29
COC(=O)c1cc(O)c([Si](C)(C)C)[nH]1
C -1.280 -5.126 -0.804
O -0.561 -3.907 -1.014
C -0.946 -2.899 -0.219
O -1.824 -2.989 0.611
C -0.192 -1.679 -0.465
C 0.827 -1.362 -1.350
C 1.134 -0.011 -1.112
O 2.072 0.766 -1.732
C 0.319 0.486 -0.101
Si 0.242 2.191 0.642
C -1.069 2.142 1.973
C -0.211 3.418 -0.685
C 1.906 2.619 1.365
N -0.479 -0.571 0.267
H -0.853 -5.838 -1.501
H -2.338 -4.980 -1.005
H -1.156 -5.468 0.220
H 1.272 -2.033 -2.065
H 2.507 0.243 -2.407
H -1.158 3.116 2.455
H -0.827 1.414 2.749
H -2.049 1.892 1.562
H 0.514 3.378 -1.499
H -1.195 3.202 -1.101
H -0.224 4.436 -0.292
H 1.917 3.640 1.749
H 2.680 2.534 0.601
H 2.164 1.945 2.182
H -1.192 -0.562 0.976